## Computed geometry (gas phase, Å, at the energy minimum)

41
C14H18N2O5S2
C -1.867 -1.950 -2.346
H -1.396 1.691 -3.998
H 4.181 1.878 -1.456
O 2.718 -1.194 -0.580
H 0.330 1.370 2.278
C 2.915 2.649 0.182
O 1.083 -0.546 2.410
C -3.699 -1.444 1.738
H -1.533 0.986 3.832
N -3.009 -0.756 2.649
H -3.729 -2.610 -0.063
H -0.818 -0.522 4.384
S -0.953 -2.663 -0.956
O -1.512 0.361 -1.779
C -1.758 -1.879 0.417
H -2.936 -1.984 -2.146
S 2.112 0.099 -0.625
H -0.099 0.312 -0.420
C -1.693 -0.623 2.459
H -1.644 -2.572 -3.208
O 1.845 0.739 -1.880
C -1.457 -0.521 -2.606
N 0.686 0.066 0.174
H 3.016 3.244 1.076
C 0.422 0.563 3.009
H -0.314 0.950 -5.212
H 0.978 -1.862 0.929
H 2.166 2.975 -0.523
C 0.472 -0.938 1.205
C 3.099 1.170 0.336
C 4.136 1.985 -0.384
H -4.762 -1.541 1.919
O -1.038 -0.351 -3.853
C -0.590 0.983 -4.165
H 0.263 1.231 -3.540
H 3.321 0.750 1.306
H 1.065 0.897 3.819
C -0.937 0.131 3.517
C -1.018 -1.159 1.357
H 5.081 2.115 0.120
C -3.125 -2.032 0.622

Structure: COC(=O)CSc1ccnc2c1[C@@H](NS(=O)(=O)C1CC1)OCC2

21
C8H8ClNO2S
S -1.911 -0.838 -1.119
H 2.836 1.387 -3.012
C -0.986 -0.481 1.492
C -0.149 1.263 -1.421
C -0.413 -0.079 -1.682
C -1.337 -1.517 0.445
H -0.484 -2.176 0.296
C 1.909 0.979 -2.632
H -0.836 1.860 -0.841
H -2.154 -2.128 0.831
C 0.512 -0.813 -2.424
O -1.191 0.701 1.426
H 0.395 -0.824 4.372
C -0.030 -0.193 3.601
Cl 1.441 3.443 -1.635
H 0.314 -1.852 -2.651
N 1.654 -0.303 -2.887
O -0.401 -1.082 2.538
C 1.035 1.788 -1.912
H 0.701 0.528 3.246
H -0.904 0.335 3.971

Structure: COC(=O)CSc1cncc(Cl)c1

38
C13H17F3O2S2Si
C -1.797 2.654 -0.718
C -1.542 -1.390 2.995
C -1.338 1.655 -1.575
H -1.973 -2.387 3.016
H 3.567 1.142 -0.765
H -1.835 -1.433 -1.456
H -2.611 3.291 -1.033
H -1.473 -0.978 3.996
H -1.845 -1.221 -3.224
H 2.957 -0.245 -1.677
H 2.005 -2.271 1.544
C -0.066 -1.928 1.262
C 2.586 0.507 2.212
C -1.979 1.540 -2.924
H 3.463 -0.112 2.417
S 0.255 -0.518 -2.221
H -2.148 -0.751 2.358
S -0.820 -3.258 -2.637
H -1.529 3.607 1.200
Si 1.879 -0.036 0.578
C 1.343 -1.845 0.788
H -1.346 1.046 -3.657
F 0.433 2.275 2.052
F -2.295 2.775 -3.397
C 3.241 0.103 -0.687
H 1.439 -2.395 -0.144
C -1.200 2.842 0.513
O -1.009 -2.332 0.621
H 2.904 1.548 2.199
H 4.100 -0.484 -0.353
C -0.129 2.031 0.854
F -3.159 0.855 -2.844
H 1.876 0.374 3.026
C -1.256 -1.535 -2.368
H -0.582 -3.510 -1.344
O -0.196 -1.437 2.507
C 0.372 1.005 0.061
C -0.291 0.816 -1.176

Structure: COC(=O)C[Si](C)(C)c1c(F)ccc(C(F)F)c1SCS

25
C7H11BrN2O2SSi
H -0.067 -1.550 -1.512
N -0.555 2.180 0.984
H 2.458 1.747 0.997
C -0.173 -1.798 0.605
O -1.505 -1.660 0.458
C 2.246 0.687 0.863
S -2.775 2.474 -0.045
C 1.760 0.949 -2.177
H 1.465 -1.988 -0.713
H 3.184 0.165 0.669
H 2.641 0.354 -2.425
O 0.344 -2.150 1.636
Si 1.061 0.425 -0.535
C 0.556 -1.393 -0.633
H -2.092 -2.937 1.988
H 1.033 0.826 -2.979
H -3.297 -1.771 1.373
C -2.258 -1.919 1.648
N -1.669 2.793 1.185
H 2.060 1.997 -2.149
Br -2.104 0.606 -2.450
H -1.967 -1.227 2.435
C -0.497 1.413 -0.159
H 1.831 0.303 1.794
C -1.681 1.474 -0.858

Structure: COC(=O)C[Si](C)(C)c1nnsc1Br